## Deprotonation enthalpies (computed, isolated molecules, 298.15 K, from a machine-learned potential, ±1.8 kJ/mol)

### NCSCC(N)=O

ion formed: atom | deprotonation enthalpy (kJ/mol)
- [NH-]C(=O)CSCN: N | 1484
- NCS[CH-]C(N)=O: C | 1506

### NCSCC=O

- NCS[CH-]C=O: C | 1458

### NCSCCO

- NCSCC[O-]: O | 1525

### NCSCS

- NCSC[S-]: S | 1427

### NCSC[N+](=O)[O-]

- NCS[CH-][N+](=O)[O-]: C | 1434

### O=C(O)CCSCBr

- O=C([O-])CCSCBr: O | 1401
- O=C(O)[CH-]CSCBr: C | 1479

### O=C(O)CSCC(=O)O

- O=C([O-])CSCC(=O)O: O | 1327
- O=C(O)[CH-]SCC(=O)O: C | 1406

### O=C(O)CSCCl

- O=C([O-])CSCCl: O | 1394
- O=C(O)[CH-]SCCl: C | 1461

### O=C(O)CSCO

- O=C([O-])CSCO: O | 1377
- O=C(O)[CH-]SCO: C | 1450

### O=C(O)CSC[N+](=O)[O-]

- O=C([O-])CSC[N+](=O)[O-]: O | 1374
- O=C(O)CS[CH-][N+](=O)[O-]: C | 1386
- O=C(O)[CH-]SC[N+](=O)[O-]: C | 1437